Acidities, computed (gas phase, 298.15 K, machine-learned potential, ±0.02 eV)

NN=CC(F)F

ion formed: atom, deprotonation enthalpy (eV)
[NH-]N=CC(F)F: N, 15.482

C1CNc2nn[nH]c2C1

C1CNc2nn[n-]c2C1: N, 14.922
C1C[N-]c2nn[nH]c2C1: N, 16.064

CC(=O)Oc1ccsc1

[CH2-]C(=O)Oc1ccsc1: C, 15.705

COC(=O)C(O)C(=O)OCC(N)=O

COC(=O)[C-](O)C(=O)OCC(N)=O: C, 14.516
COC(=O)C([O-])C(=O)OCC(N)=O: O, 14.842
COC(=O)C(O)C(=O)OCC([NH-])=O: N, 15.017
COC(=O)C(O)C(=O)O[CH-]C(N)=O: C, 15.770

O=CCC(=O)OC[N+](=O)[O-]

O=C[CH-]C(=O)OC[N+](=O)[O-]: C, 14.130
O=CCC(=O)O[CH-][N+](=O)[O-]: C, 14.855

CCNC(=O)NCC(C)(C)C

CCNC(=O)[N-]CC(C)(C)C: N, 15.549
CC[N-]C(=O)NCC(C)(C)C: N, 15.602